Calculated enthalpies of isomers (isolated molecules, 298.15 K)

C15H20O3S (±0.013 eV)

isomer: enthalpy above the lowest of these (eV)
C=C[C@@H]1CCCc2c(O[C@H](C)S(C)(=O)=O)cccc21: 0.000
C=C[C@@H]1CCCc2c(O[C@@H](C)S(C)(=O)=O)cccc21: 0.002

C5H8N2O (±0.008 eV)

COC[C@@H]1N[C@H]1C#N: 0.000
COC[C@@H]1N[C@@H]1C#N: 0.040

C4H4BrNO2 (±0.008 eV)

C=C(Br)/C=C/[N+](=O)[O-]: 0.000
C=C(Br)/C=C\[N+](=O)[O-]: 0.325

C5H11NO (±0.014 eV)

C/C(=C/CN)CO: 0.000
CCO/C=C/CN: 0.285
ONCCC1CC1: 1.733

C9H10F3NO (±0.03 eV)

N[C@@H](O)Cc1ccc(C(F)(F)F)cc1: 0.000
CC(C)c1cccnc1OC(F)(F)F: 0.109
FC(F)(F)Oc1ccc(C2CCC2)[nH]1: 1.353

C5H9NO4 (±0.009 eV)

CC(=O)O/C(CCO)=N\O: 0.000
CC(=O)O/C(CCO)=N/O: 0.044

C5H9ClO (±0.007 eV)

C[C@@H]1CO[C@@H](Cl)C1: 0.000
C[C@@H]1CO[C@H](Cl)C1: 0.021

C18H19N3O2S (±0.04 eV)

NC(=O)c1cccc([C@@H](CNC=O)c2cc3c(cc2S)CCC3)n1: 0.000
O=C(N[C@@]1(Cc2ccccc2)C[C@@H]2CCS[C@@H]2O1)c1ccncn1: 0.825